Heats of reaction (computed, gas phase, 298.15 K, machine-learned potential, ±3 kJ/mol)

reaction,type,heat of reaction (kJ/mol),ΔG (kJ/mol)
CSc1cccc(C=CCBr)c1 + ClCl = CSc1cc(Cl)cc(C=CCBr)c1 + Cl,chlorination of the aromatic ring,-122.7,-119.9
CS(=O)(=O)CC(=O)NCC(N)=O + ClCl = CS(=O)(=O)CC(=O)NC(Cl)C(N)=O + Cl,chlorination of a saturated carbon,-112.8,-110.3